Enthalpies of isomers, computed (gas phase, 298.15 K)

C7H9F3N4O2 (±0.03 eV):

isomer: relative enthalpy (eV)
- O=C[C@@](CCO)(Nc1ncn[nH]1)C(F)(F)F: 0.000
- NNc1nc(CCO)cnc1OC(F)(F)F: 0.235
- CN(COC(F)(F)F)c1cnc(/C=N\O)[nH]1: 1.057
- CN(COC(F)(F)F)c1[nH]ncc1/C=N\O: 1.650

C6H6O4 (±0.02 eV):

- C#CCC(=O)[C@@H](O)C(=O)O: 0.000
- C#C[C@@H](O)C(=O)CC(=O)O: 0.119

C5H12FN (±0.014 eV):

- CC(C)(F)CCN: 0.000
- C[C@@H](F)CCCN: 0.179
- CC(C)(CN)CF: 0.189
- C[C@@H](CN)CCF: 0.348
- C[C@@H](F)CN(C)C: 0.673
- C[C@@H](CF)N(C)C: 0.845